## Bond lengths and angles (calculated, gas phase, atoms numbered as in the SMILES, hydrogens last)

### C#C/C=N\OC(=O)CB(O)O

bond	length (Å)
C1#C2	1.206
C2-C3	1.422
C3=N4	1.283
N4-O5	1.399
O5-C6	1.371
C6=O7	1.204
C6-C8	1.496
C8-B9	1.587
B9-O10	1.352
B9-O11	1.362

angle	value (degrees)
C1-C2-C3	177.7
C2-C3-N4	126.6
C3-N4-O5	110.2
N4-O5-C6	114.0
O5-C6-O7	115.2
O5-C6-C8	119.0
O7-C6-C8	125.8
C6-C8-B9	115.0
C8-B9-O10	124.1
C8-B9-O11	115.8
O10-B9-O11	120.0

### C#C/C=N/OC(=O)CBr

bond	length (Å)
C1#C2	1.206
C2-C3	1.422
C3=N4	1.281
N4-O5	1.406
O5-C6	1.370
C6=O7	1.194
C6-C8	1.504
C8-Br9	1.938

angle	value (degrees)
C1-C2-C3	176.9
C2-C3-N4	118.9
C3-N4-O5	108.4
N4-O5-C6	113.7
O5-C6-O7	117.7
O5-C6-C8	118.3
O7-C6-C8	124.0
C6-C8-Br9	109.0

### C#C/C=N\OC(=O)CBr

bond	length (Å)
C1#C2	1.206
C2-C3	1.424
C3=N4	1.283
N4-O5	1.403
O5-C6	1.368
C6=O7	1.191
C6-C8	1.505
C8-Br9	1.939

angle	value (degrees)
C1-C2-C3	177.6
C2-C3-N4	126.7
C3-N4-O5	109.5
N4-O5-C6	112.3
O5-C6-O7	126.1
O5-C6-C8	108.4
O7-C6-C8	125.5
C6-C8-Br9	109.2

### C#C/C=N/OC(=O)CC(=C)C

bond	length (Å)
C1#C2	1.206
C2-C3	1.422
C3=N4	1.281
N4-O5	1.401
O5-C6	1.381
C6=O7	1.194
C6-C8	1.508
C8-C9	1.502
C9=C10	1.333
C9-C11	1.498

angle	value (degrees)
C1-C2-C3	176.8
C2-C3-N4	119.0
C3-N4-O5	108.6
N4-O5-C6	114.0
O5-C6-O7	116.3
O5-C6-C8	117.3
O7-C6-C8	126.4
C6-C8-C9	112.2
C8-C9-C10	120.5
C8-C9-C11	116.7
C10-C9-C11	122.8